## Calculated conformers (gas phase, atoms numbered as in the SMILES, hydrogens last, ±0.1 kcal/mol)

### NC(=O)N(C(=O)N[C@@H]1CC[C@H]1O)[C@H]1CC[C@@](C(=O)O)(C(F)F)CC1

conformer: shape | relative energy (kcal/mol)
1: H25-N1-C2-O3 0°; N1-C2-N4-C5 -7°; C2-N4-C5-O6 15°; N4-C5-N7-C8 -178°; C5-N7-C8-C9 159°; N4 on C13 equatorial; C17 on C16 equatorial; C20 on C16 axial; hydrogen bond N1-H···O6 1.80 Å; hydrogen bond O12-H···O6 2.07 Å | 0.00
2: H25-N1-C2-O3 150°; N1-C2-N4-C5 163°; C2-N4-C5-O6 -166°; N4-C5-N7-C8 -178°; C5-N7-C8-C9 157°; hydrogen bond N7-H···O3 1.81 Å; hydrogen bond O12-H···O6 2.06 Å | 4.28
3: H25-N1-C2-O3 -14°; N1-C2-N4-C5 1°; C2-N4-C5-O6 -147°; N4-C5-N7-C8 173°; C5-N7-C8-C9 161°; N4 on C13 equatorial; C17 on C16 equatorial; C20 on C16 axial; hydrogen bond O12-H···O6 2.06 Å | 4.48
4: H25-N1-C2-O3 -148°; N1-C2-N4-C5 18°; C2-N4-C5-O6 -167°; N4-C5-N7-C8 173°; C5-N7-C8-C9 163°; hydrogen bond O12-H···O6 2.06 Å | 6.60
5: H25-N1-C2-O3 -5°; N1-C2-N4-C5 2°; C2-N4-C5-O6 -15°; N4-C5-N7-C8 177°; C5-N7-C8-C9 162°; hydrogen bond N1-H···O6 1.82 Å; hydrogen bond O12-H···O6 2.09 Å | 7.12

### NC(=O)N(C(=O)N[C@@H]1CC[C@H]1O)[C@H]1CC[C@](C(=O)O)(C(F)F)CC1

1: H25-N1-C2-O3 11°; N1-C2-N4-C5 163°; C2-N4-C5-O6 -166°; N4-C5-N7-C8 -180°; C5-N7-C8-C9 160°; hydrogen bond N7-H···O3 1.81 Å; hydrogen bond O12-H···O6 2.07 Å | 0.00
2: H25-N1-C2-O3 -153°; N1-C2-N4-C5 3°; C2-N4-C5-O6 -149°; N4-C5-N7-C8 172°; C5-N7-C8-C9 164°; N4 on C13 equatorial; C17 on C16 axial; C20 on C16 equatorial; hydrogen bond O12-H···O6 2.06 Å | 0.08
3: H25-N1-C2-O3 -175°; N1-C2-N4-C5 -21°; C2-N4-C5-O6 25°; N4-C5-N7-C8 177°; C5-N7-C8-C9 -83°; N4 on C13 equatorial; C17 on C16 axial; C20 on C16 equatorial; hydrogen bond N1-H···O6 1.83 Å | 1.71
4: H25-N1-C2-O3 -10°; N1-C2-N4-C5 -159°; C2-N4-C5-O6 160°; N4-C5-N7-C8 174°; C5-N7-C8-C9 162°; hydrogen bond N7-H···O3 1.82 Å; hydrogen bond O12-H···O6 2.05 Å | 1.85
5: H25-N1-C2-O3 -13°; N1-C2-N4-C5 18°; C2-N4-C5-O6 -160°; N4-C5-N7-C8 -177°; C5-N7-C8-C9 -113°; N4 on C13 equatorial; C17 on C16 axial; C20 on C16 equatorial | 2.78

### NC(=O)N(C(=O)N[C@@H]1CCCCS1)c1ncncc1Cl

1: H21-N1-C2-O3 9°; N1-C2-N4-C5 166°; C2-N4-C5-O6 -161°; N4-C5-N7-C8 -169°; C5-N7-C8-C9 -152°; N7 on C8 axial; hydrogen bond N1-H···N15 2.07 Å; hydrogen bond N7-H···O3 1.80 Å | 0.00
2: H21-N1-C2-O3 180°; N1-C2-N4-C5 8°; C2-N4-C5-O6 -12°; N4-C5-N7-C8 -178°; C5-N7-C8-C9 -75°; N7 on C8 axial; hydrogen bond N1-H···O6 1.85 Å; hydrogen bond N7-H···N15 2.13 Å | 0.50
3: H21-N1-C2-O3 -153°; N1-C2-N4-C5 -170°; C2-N4-C5-O6 169°; N4-C5-N7-C8 -174°; C5-N7-C8-C9 -143°; N7 on C8 equatorial; hydrogen bond N1-H···N15 2.10 Å; hydrogen bond N7-H···O3 1.83 Å | 0.83
4: H21-N1-C2-O3 175°; N1-C2-N4-C5 -13°; C2-N4-C5-O6 28°; N4-C5-N7-C8 -167°; C5-N7-C8-C9 -150°; N7 on C8 axial; hydrogen bond N1-H···O6 1.86 Å; hydrogen bond N7-H···N15 1.97 Å | 1.05
5: H21-N1-C2-O3 -4°; N1-C2-N4-C5 -13°; C2-N4-C5-O6 19°; N4-C5-N7-C8 180°; C5-N7-C8-C9 -91°; N7 on C8 equatorial; hydrogen bond N1-H···O6 1.85 Å; hydrogen bond N7-H···N15 2.04 Å | 1.28